Isomers (calculated, gas phase, 298.15 K):

C6H10O5 (±0.02 eV):

isomer,enthalpy above the lowest of these (eV)
CCOC(=O)OCCC(=O)O,0.000
CC(=O)OC[C@H](O)CC(=O)O,0.009
C[C@H](CO)OC(=O)CC(=O)O,0.080
CC[C@H](O)C(=O)OCC(=O)O,0.225
COCOC(=O)CCC(=O)O,0.474
O=C(O)CC(=O)C[C@H](O)CO,0.557
COC(=O)CC(=O)OCCO,0.666
O=C(CCO)OC(=O)CCO,0.728
O=C(CO)OC(=O)CCCO,0.855
COC(=O)COCOC(C)=O,0.940
COCOC(=O)[C@H](O)C(C)=O,1.363
COC(=O)COCOCC=O,2.118

C8H12F3N3O7S2 (±0.014 eV):

isomer,enthalpy above the lowest of these (eV)
CC[C@]1(/C=N/O)O[C@@](C(N)=O)(S(N)(=O)=O)O[C@]1(S)OC(F)(F)F,0.000
CC[C@]1(/C=N/O)O[C@](C(N)=O)(S(N)(=O)=O)O[C@]1(S)OC(F)(F)F,0.013
CC[C@]1(/C=N/O)O[C@](C(N)=O)(S(N)(=O)=O)O[C@@]1(S)OC(F)(F)F,0.016
CC[C@]1(/C=N/O)O[C@@](C(N)=O)(S(N)(=O)=O)O[C@@]1(S)OC(F)(F)F,0.139

C8H15NO3 (±0.01 eV):

isomer,enthalpy above the lowest of these (eV)
CC(=O)N[C@H]1COCC[C@H]1CO,0.000
CC(=O)N[C@H]1COCC[C@@H]1CO,0.206

C5H3N5O3 (±0.01 eV):

isomer,enthalpy above the lowest of these (eV)
O=C(C#Cn1ncnn1)O/C=N\O,0.000
O=C(C#Cn1ncnn1)O/C=N/O,0.061

C15H16 (±0.011 eV):

isomer,enthalpy above the lowest of these (eV)
CC#C/C=C(/c1ccc(C)cc1)C1CC1,0.000
CC#C/C=C(\c1ccc(C)cc1)C1CC1,0.003

C11H11N (±0.01 eV):

isomer,enthalpy above the lowest of these (eV)
N#C/C=C\CCc1ccccc1,0.000
N#C/C=C/CCc1ccccc1,0.021

C15H18O3 (±0.012 eV):

isomer,enthalpy above the lowest of these (eV)
C=C[C@H](OC/C=C/Cc1ccccc1)OC(C)=O,0.000
C=C[C@H](OC/C=C\Cc1ccccc1)OC(C)=O,0.027

C11H14N6O3S (±0.013 eV):

isomer,enthalpy above the lowest of these (eV)
N#Cc1nncc2c1N[C@H](C[C@H]1OCC[C@@H]1S(N)(=O)=O)N2,0.000
N#Cc1nncc2c1N[C@H](C[C@@H]1OCC[C@H]1S(N)(=O)=O)N2,0.144
N#Cc1nncc2c1N[C@H](C[C@@H]1OCC[C@@H]1S(N)(=O)=O)N2,0.263
N#Cc1nncc2c1N[C@H](C[C@H]1OCC[C@H]1S(N)(=O)=O)N2,0.264